# Conformers, calculated (isolated molecules, atoms numbered as in the SMILES, hydrogens last, machine-learned potential, ±0.1 kcal/mol)

## C[C@H](c1ccc(C(C)(C)C)cc1)c1ncc(N(C)C)nn1

conformer: shape | energy above the lowest (kcal/mol)
1: C1-C2-C3-C4 -53°; C5-C6-C7-C8 -61°; C1-C2-C13-N14 49°; C15-C16-N17-C18 18° | 0.00
2: C1-C2-C3-C4 -69°; C5-C6-C7-C8 -180°; C1-C2-C13-N14 -146°; C15-C16-N17-C18 168° | 0.01
3: C1-C2-C3-C4 -58°; C5-C6-C7-C8 -2°; C1-C2-C13-N14 50°; C15-C16-N17-C18 18° | 0.09
4: C1-C2-C3-C4 -61°; C5-C6-C7-C8 -118°; C1-C2-C13-N14 -153°; C15-C16-N17-C18 -168° | 0.11
5: C1-C2-C3-C4 154°; C5-C6-C7-C8 179°; C1-C2-C13-N14 52°; C15-C16-N17-C18 -19° | 0.19

## CO[C@]12SC[C@H](C)C[C@H]1CCC[C@]2(C#N)/C=C/c1cncnn1

1: C1-O2-C3-S4 -62°; C12-C13-C16-C17 -131°; C16-C17-C18-C19 19°; O2 on C3 axial; C13 on C3 equatorial; C7 on C6 equatorial; C10 on C9 axial; O2 on C3 equatorial; S4 on C3 axial; C8 on C9 equatorial; C14 on C13 equatorial; C16 on C13 axial | 0.00
2: C1-O2-C3-S4 -52°; C12-C13-C16-C17 106°; C16-C17-C18-C19 -177° | 2.57
3: C1-O2-C3-S4 -52°; C12-C13-C16-C17 106°; C16-C17-C18-C19 -16° | 3.78
4: C1-O2-C3-S4 -59°; C12-C13-C16-C17 -134°; C16-C17-C18-C19 169° | 6.59

## CO[C@]12SC[C@H](C)C[C@@H]1CCC[C@]2(C#N)/C=C/c1cncnn1

1: C1-O2-C3-S4 -51°; C12-C13-C16-C17 0°; C16-C17-C18-C19 -17°; O2 on C3 axial; C13 on C3 equatorial; C7 on C6 equatorial; C10 on C9 equatorial; O2 on C3 axial; S4 on C3 equatorial; C8 on C9 equatorial; C14 on C13 axial; C16 on C13 equatorial | 0.00
2: C1-O2-C3-S4 -35°; C12-C13-C16-C17 -1°; C16-C17-C18-C19 -7°; O2 on C3 axial; C13 on C3 equatorial; C7 on C6 equatorial; C10 on C9 equatorial; O2 on C3 axial; S4 on C3 equatorial; C8 on C9 equatorial; C14 on C13 axial; C16 on C13 equatorial | 0.28
3: C1-O2-C3-S4 -51°; C12-C13-C16-C17 7°; C16-C17-C18-C19 -172°; O2 on C3 axial; C13 on C3 equatorial; C7 on C6 equatorial; C10 on C9 equatorial; O2 on C3 axial; S4 on C3 equatorial; C8 on C9 equatorial; C14 on C13 axial; C16 on C13 equatorial | 0.35
4: C1-O2-C3-S4 -44°; C12-C13-C16-C17 132°; C16-C17-C18-C19 12°; O2 on C3 axial; C13 on C3 equatorial; C7 on C6 equatorial; C10 on C9 equatorial; O2 on C3 axial; S4 on C3 equatorial; C8 on C9 equatorial; C14 on C13 axial; C16 on C13 equatorial | 0.43
5: C1-O2-C3-S4 62°; C12-C13-C16-C17 126°; C16-C17-C18-C19 -175° | 3.03

## C#C[C@H](OCC)S(=O)(=O)c1ncc(N)cn1

1: C2-C3-O4-C5 -39°; C3-O4-C5-C6 -169°; C2-C3-S7-O8 67°; C3-S7-C10-N11 52°; C12-C13-N14-H25 159° | 0.00
2: C2-C3-O4-C5 -39°; C3-O4-C5-C6 -172°; C2-C3-S7-O8 -66°; C3-S7-C10-N11 -130°; C12-C13-N14-H25 -159° | 0.00
3: C2-C3-O4-C5 79°; C3-O4-C5-C6 178°; C2-C3-S7-O8 66°; C3-S7-C10-N11 -141°; C12-C13-N14-H25 -24° | 1.75
4: C2-C3-O4-C5 -51°; C3-O4-C5-C6 168°; C2-C3-S7-O8 55°; C3-S7-C10-N11 -45°; C12-C13-N14-H25 -159° | 1.79
5: C2-C3-O4-C5 159°; C3-O4-C5-C6 -171°; C2-C3-S7-O8 -170°; C3-S7-C10-N11 -88°; C12-C13-N14-H25 -24° | 2.03